Calculated deprotonation enthalpies (isolated molecules, 298.15 K, from a machine-learned potential, ±2 kJ/mol):

OCc1ccc(C2CC2)nc1

ion formed	atom	deprotonation enthalpy (kJ/mol)
[O-]Cc1ccc(C2CC2)nc1	O	1530.1

OCc1ccc(Cc2ccccc2)cn1

ion formed	atom	deprotonation enthalpy (kJ/mol)
[O-]Cc1ccc(Cc2ccccc2)cn1	O	1546.7